# Reaction enthalpies from bond strengths, computed (isolated molecules, 298.15 K, bond dissociation enthalpies in kcal/mol, ±0.5 kcal/mol)

COCNC[N+](=O)[O-] + hydrogen fluoride (F) → COCNF + nitromethane (C[N+](=O)[O-])
Broken: N-C in COCNC[N+](=O)[O-] 88.9, F-H in hydrogen fluoride (F) 136.3
Formed: N-F in COCNF 70.6, C-H in nitromethane (C[N+](=O)[O-]) 101.0
ΔH = 225.2 - 171.6 = 53.6 kcal/mol